Computed electron affinities of radicals (isolated molecules, 298.15 K, ±0.6 kcal/mol):

radical: anion | electron affinity (kcal/mol)
- CN[CH]C(=O)Nc1nn(C(C)(C)C)cc1C: CN[CH-]C(=O)Nc1nn(C(C)(C)C)cc1C | 23.4
- C[N]CC(=O)Nc1nn(C(C)(C)C)cc1C: C[N-]CC(=O)Nc1nn(C(C)(C)C)cc1C | 32.2
- C[C](Cl)C(C)=O: CC(=O)[C-](C)Cl | 41.0
- [CH2]C(=O)C(C)Cl: [CH2-]C(=O)C(C)Cl | 50.4
- CNCC(=O)[N]c1nn(C(C)(C)C)cc1C: CNCC(=O)[N-]c1nn(C(C)(C)C)cc1C | 59.0